One bond to hydrogen stretched or pressed: calculated positions (Å) and forces (kcal/mol/Å, ±0.2); atoms in the order of the SMILES, hydrogens last

| molecule | bond | relaxed length (Å) | length (Å) | force on H, away from its neighbour (kcal/mol/Å) | energy above the relaxed shape (kcal/mol) |
| --- | --- | --- | --- | --- | --- |
| CC(=O)Oc1ccc(CCO)cc1 | O11–H23 | 0.961 | 1.153 | -118.0 | 14.1 |

# CC(=O)Oc1ccc(CCO)cc1

atom x y z Fx Fy Fz
C1 -0.846 4.614 0.658 0.2 0.0 0.2
C2 -0.870 3.120 0.549 0.1 0.3 0.0
O3 -1.781 2.400 0.844 -0.2 -0.3 0.0
O4 0.319 2.667 0.060 0.0 -0.2 0.0
C5 0.436 1.284 -0.077 -0.1 0.3 -0.1
C6 0.967 0.545 0.967 0.3 -0.3 0.3
C7 1.133 -0.825 0.807 0.4 0.4 1.2
C8 0.777 -1.460 -0.383 0.1 -1.2 -0.4
C9 0.894 -2.952 -0.521 0.9 0.2 0.3
C10 -0.308 -3.664 0.092 -1.1 6.4 2.0
O11 -1.522 -3.324 -0.552 -20.9 110.5 11.1
C12 0.247 -0.687 -1.416 -0.7 0.1 -0.7
C13 0.074 0.686 -1.270 0.3 0.2 0.9
H14 -0.065 4.913 1.355 -0.1 0.0 -0.1
H15 -1.810 4.965 1.007 -0.2 0.0 0.0
H16 -0.609 5.050 -0.309 0.0 0.1 -0.2
H17 1.245 1.041 1.886 -0.1 -0.2 -0.4
H18 1.550 -1.408 1.619 -0.2 0.1 -0.4
H19 0.961 -3.227 -1.573 0.1 0.0 -0.2
H20 1.800 -3.305 -0.023 0.2 0.0 0.0
H21 -0.202 -4.741 -0.023 -0.8 -0.6 -1.1
H22 -0.363 -3.440 1.162 0.8 -0.5 0.0
H23 -1.688 -2.191 -0.419 21.1 -115.5 -12.1
H24 -0.031 -1.164 -2.347 0.1 -0.1 0.2
H25 -0.337 1.287 -2.067 -0.1 0.3 -0.5